## Geometry, calculated (isolated molecules, Å, at the energy minimum)

13
C3H4FNO4
O -0.8015 2.2290 -0.3179
N -0.1462 0.0429 0.1703
H 0.3702 -1.7270 1.1216
C -0.5120 -1.2266 0.7418
H 0.0665 2.1321 -0.7680
H -1.2517 -1.0401 1.5097
H 2.4951 -0.7798 -1.1244
C 1.0060 0.1638 -0.5675
F -1.0746 -2.0289 -0.2227
O 1.7191 -0.9623 -0.5815
C -1.1150 1.1007 0.2820
O 1.3650 1.1718 -1.1450
O -2.1210 0.9244 0.9016

Structure: O=C(O)N(CF)C(=O)O

19
C6H9NO3
H 0.8140 -2.7926 0.2668
C 0.1820 0.6328 -1.4647
O -0.0819 -0.4536 -1.9433
H 2.0688 -2.4474 1.4851
H 1.6513 2.0089 -1.1414
O -0.6610 -0.7376 0.9430
H -1.1297 1.1574 1.6816
H -2.3315 -0.0683 -0.8971
N 1.3091 1.3293 -1.7966
O 1.4259 0.0349 1.2800
C 0.6638 -0.8900 1.1693
H 0.3997 -2.8423 1.9753
C -1.0943 0.5862 0.7659
C -2.1036 0.7984 -0.2945
H -0.5317 2.3892 -0.3604
H -2.9017 1.5023 -0.1212
H 2.0053 0.8032 -2.2961
C -0.7040 1.3306 -0.4871
C 1.0196 -2.3413 1.2355

Structure: CC(=O)O[C@@H]1C[C@@H]1C(N)=O

19
C6H9NO3
C 1.1143 -0.5845 0.3633
C -0.0885 -0.0117 1.0477
O 1.3220 -2.8449 1.0991
O -0.5825 1.2228 0.5762
H 1.3601 -0.6950 2.5513
H 1.4903 -0.0047 -0.4668
C 1.2238 0.0047 1.7410
C -1.6789 2.5220 -1.0414
O -1.2505 0.1666 -1.2998
H 0.6005 -3.4374 -1.2032
N 0.8007 -2.4600 -1.0813
H -0.8609 -0.6915 1.3772
H -0.8438 3.2160 -1.1132
H -2.3566 2.9004 -0.2798
H 1.7232 0.9568 1.8265
C -1.1699 1.1718 -0.6410
H 0.2813 -1.8116 -1.6499
C 1.1012 -2.0682 0.1904
H -2.1856 2.4484 -1.9964

Structure: CC(=O)O[C@@H]1C[C@H]1C(N)=O